# Calculated bond strengths (isolated molecules, 298.15 K, some bonds left out, ±0.4 kcal/mol)

## ethane (CC)

bond,radicals formed,bond dissociation enthalpy (kcal/mol)
C-H,ethyl radical ([CH2]C) + hydrogen atom ([H]),101.0
C-C,methyl radical ([CH3]) + methyl radical ([CH3]),90.0

## O=C(O)C1CCN=N1

bond,radicals formed,bond dissociation enthalpy (kcal/mol)
O-H,[O]C(=O)C1CCN=N1 + hydrogen atom ([H]),110.8
C-O,O=[C]C1CCN=N1 + hydroxyl radical ([OH]),109.7
C-H,O=C(O)C1[CH]CN=N1 + hydrogen atom ([H]),99.9
C-H,O=C(O)C1C[CH]N=N1 + hydrogen atom ([H]),85.9
C-H,O=C(O)[C]1CCN=N1 + hydrogen atom ([H]),82.4
C-C,O=[C]O + [CH]1CCN=N1,76.1

## OOCCCl

bond,radicals formed,bond dissociation enthalpy (kcal/mol)
C-H,OOC[CH]Cl + hydrogen atom ([H]),97.8
O-H,[O]OCCCl + hydrogen atom ([H]),86.4
C-Cl,[CH2]COO + chlorine atom ([Cl]),84.8
C-O,[O]O + [CH2]CCl,69.1
O-O,hydroxyl radical ([OH]) + [O]CCCl,44.1

## CSC(C)CC(C)=O

bond,radicals formed,bond dissociation enthalpy (kcal/mol)
C-H,[CH2]C(CC(C)=O)SC + hydrogen atom ([H]),101.0
C-H,[CH2]C(=O)CC(C)SC + hydrogen atom ([H]),96.4
C-H,[CH2]SC(C)CC(C)=O + hydrogen atom ([H]),93.1
C-H,CS[C](C)CC(C)=O + hydrogen atom ([H]),91.5
C-H,CSC(C)[CH]C(C)=O + hydrogen atom ([H]),89.8
C-C,CSC(C)C[C]=O + methyl radical ([CH3]),84.4
C-C,[CH2]C(C)SC + acetyl radical (C[C]=O),82.6
C-C,CS[CH]CC(C)=O + methyl radical ([CH3]),82.3
C-C,C[CH]SC + [CH2]C(C)=O,76.8
C-S,methyl radical ([CH3]) + CC(=O)CC(C)[S],73.7
C-S,C[S] + C[CH]CC(C)=O,71.9